Reaction enthalpies from bond strengths, computed (isolated molecules, 298.15 K, bond dissociation enthalpies in kJ/mol, ±3 kJ/mol)

COC1CC(c2ccccc2)C(=O)O1 + chlorine (ClCl) -> O=C1OC(OCCl)CC1c1ccccc1 + hydrogen chloride (Cl)
Broken: C-H in COC1CC(c2ccccc2)C(=O)O1 410.4, Cl-Cl in chlorine (ClCl) 242.0
Formed: C-Cl in O=C1OC(OCCl)CC1c1ccccc1 351.2, H-Cl in hydrogen chloride (Cl) 431.1
ΔH = 652.4 - 782.3 = -129.9 kJ/mol